**Conformers (computed, gas phase, atoms numbered as in the SMILES, hydrogens last, ±0.4 kJ/mol)**

CC(=O)O[C@@H](O)CC(=O)CCC#N:

conformer: shape, energy above the lowest (kJ/mol)
1: C1-C2-O4-C5 174°; C2-O4-C5-O6 69°; O4-C5-O6-H18 -71°; O4-C5-C7-C8 56°; C5-C7-C8-O9 74°; hydrogen bond O6-H···O3 2.16 Å, 0.0
2: C1-C2-O4-C5 177°; C2-O4-C5-O6 67°; O4-C5-O6-H18 -71°; O4-C5-C7-C8 64°; C5-C7-C8-O9 41°; hydrogen bond O6-H···O3 2.16 Å, 5.6
3: C1-C2-O4-C5 176°; C2-O4-C5-O6 68°; O4-C5-O6-H18 -71°; O4-C5-C7-C8 62°; C5-C7-C8-O9 53°; hydrogen bond O6-H···O3 2.15 Å, 9.7
4: C1-C2-O4-C5 177°; C2-O4-C5-O6 66°; O4-C5-O6-H18 -70°; O4-C5-C7-C8 -52°; C5-C7-C8-O9 121°; hydrogen bond O6-H···O3 2.13 Å, 10.8
5: C1-C2-O4-C5 177°; C2-O4-C5-O6 66°; O4-C5-O6-H18 -71°; O4-C5-C7-C8 -77°; C5-C7-C8-O9 -135°; hydrogen bond O6-H···O3 2.14 Å, 11.7

CC(C)[C@@H](CC=O)[C@@]1(F)CC[C@H]1C(=O)Nc1coc([N+](=O)[O-])n1:

1: C1-C2-C4-C5 -75°; C2-C4-C5-C6 -88°; C4-C5-C6-O7 -6°; C2-C4-C8-F9 -73°; C11-C12-C13-O14 23°, 0.0
2: C1-C2-C4-C5 166°; C2-C4-C5-C6 -159°; C4-C5-C6-O7 -111°; C2-C4-C8-F9 -74°; C11-C12-C13-O14 44°, 2.2
3: C1-C2-C4-C5 78°; C2-C4-C5-C6 -71°; C4-C5-C6-O7 131°; C2-C4-C8-F9 -75°; C11-C12-C13-O14 34°, 4.4
4: C1-C2-C4-C5 158°; C2-C4-C5-C6 -82°; C4-C5-C6-O7 -3°; C2-C4-C8-F9 -71°; C11-C12-C13-O14 -169°, 5.3

CC(C)[C@@H](CC=O)[C@]1(F)CC[C@@H]1C(=O)Nc1coc([N+](=O)[O-])n1:

1: C1-C2-C4-C5 81°; C2-C4-C5-C6 89°; C4-C5-C6-O7 114°; C2-C4-C8-F9 -54°; C11-C12-C13-O14 -31°, 0.0
2: C1-C2-C4-C5 -68°; C2-C4-C5-C6 -94°; C4-C5-C6-O7 -11°; C2-C4-C8-F9 -73°; C11-C12-C13-O14 -48°, 0.7
3: C1-C2-C4-C5 -44°; C2-C4-C5-C6 -147°; C4-C5-C6-O7 5°; C2-C4-C8-F9 -59°; C11-C12-C13-O14 163°, 2.4
4: C1-C2-C4-C5 65°; C2-C4-C5-C6 -145°; C4-C5-C6-O7 -122°; C2-C4-C8-F9 44°; C11-C12-C13-O14 -145°, 3.4
5: C1-C2-C4-C5 71°; C2-C4-C5-C6 -138°; C4-C5-C6-O7 2°; C2-C4-C8-F9 -51°; C11-C12-C13-O14 -53°, 4.1